Computed enthalpies of homolysis (isolated molecules, 298.15 K, machine-learned potential, ±2 kJ/mol):

**CCCC(O)CN**

bond: radicals formed; enthalpy of homolysis (kJ/mol)
- C-C: CCC[CH]O + [CH2]N; 345
- C-C: [CH2]CC + NC[CH]O; 358
- C-N: [CH2]C(O)CCC + [NH2]; 372
- C-C: [CH3] + [CH2]CC(O)CN; 374
- C-C: [CH2]C + [CH2]C(O)CN; 375
- C-H: CCCC(O)[CH]N + [H]; 390
- C-H: CCC[C](O)CN + [H]; 390
- C-O: CCC[CH]CN + [OH]; 413
- C-H: C[CH]CC(O)CN + [H]; 414
- N-H: CCCC(O)C[NH] + [H]; 420
- C-H: CC[CH]C(O)CN + [H]; 420
- C-H: [CH2]CCC(O)CN + [H]; 428
- O-H: CCCC([O])CN + [H]; 449

**COP(=O)(Cc1ccc(C#N)cc1)OC**

- C-P: CO[P](=O)OC + [CH2]c1ccc(C#N)cc1; 336
- C-H: COP(=O)([CH]c1ccc(C#N)cc1)OC + [H]; 378
- C-O: [CH3] + COP([O])(=O)Cc1ccc(C#N)cc1; 382
- C-H: [CH2]OP(=O)(Cc1ccc(C#N)cc1)OC + [H]; 416
- C-C: [CH2]P(=O)(OC)OC + N#Cc1cc[c]cc1; 441
- O-P: C[O] + CO[P](=O)Cc1ccc(C#N)cc1; 461
- C-H: COP(=O)(Cc1[c]cc(C#N)cc1)OC + [H]; 475
- C-H: COP(=O)(Cc1c[c]c(C#N)cc1)OC + [H]; 479
- C-C: COP(=O)(Cc1cc[c]cc1)OC + [C]#N; 560

**CC(=O)Cc1cccc2ccccc12**

- C-C: C[C]=O + [CH2]c1cccc2ccccc12; 296
- C-H: CC(=O)[CH]c1cccc2ccccc12 + [H]; 354
- C-C: [CH3] + O=[C]Cc1cccc2ccccc12; 358
- C-H: [CH2]C(=O)Cc1cccc2ccccc12 + [H]; 403
- C-C: [CH2]C(C)=O + [c]1cccc2ccccc12; 409
- C-H: CC(=O)Cc1[c]ccc2ccccc12 + [H]; 471
- C-H: CC(=O)Cc1cccc2ccc[c]c12 + [H]; 472
- C-H: CC(=O)Cc1cccc2cc[c]cc12 + [H]; 472
- C-H: CC(=O)Cc1c[c]cc2ccccc12 + [H]; 472
- C-H: CC(=O)Cc1cccc2c[c]ccc12 + [H]; 472
- C-H: CC(=O)Cc1cccc2[c]cccc12 + [H]; 473
- C-H: CC(=O)Cc1cc[c]c2ccccc12 + [H]; 474